Conformers (computed, isolated molecules, atoms numbered as in the SMILES, hydrogens last, ±0.4 kJ/mol)

**NC(=O)[C@@]12CCOC[C@]1(/N=C/c1ccnc3c(O)cccc13)CC2**

{"conformer": "1", "shape": "H25-N1-C2-O3 -6°; N1-C2-C4-C5 151°; C8-C9-N10-C11 84°; N10-C11-C12-C13 26°; C16-C17-O18-H36 0°; hydrogen bond O18-H···N15 2.05 Å", "delta_e_kj_per_mol": 0.00}
{"conformer": "2", "shape": "H25-N1-C2-O3 156°; N1-C2-C4-C5 -49°; C8-C9-N10-C11 19°; N10-C11-C12-C13 179°; C16-C17-O18-H36 0°; hydrogen bond O18-H···N15 2.04 Å", "delta_e_kj_per_mol": 3.16}
{"conformer": "3", "shape": "H25-N1-C2-O3 12°; N1-C2-C4-C5 -61°; C8-C9-N10-C11 -175°; N10-C11-C12-C13 -32°; C16-C17-O18-H36 0°; hydrogen bond N1-H···O7 2.17 Å; hydrogen bond O18-H···N15 2.06 Å", "delta_e_kj_per_mol": 4.89}
{"conformer": "4", "shape": "H25-N1-C2-O3 163°; N1-C2-C4-C5 -65°; C8-C9-N10-C11 -150°; N10-C11-C12-C13 14°; C16-C17-O18-H36 0°; hydrogen bond N1-H···O7 2.15 Å; hydrogen bond O18-H···N15 2.05 Å", "delta_e_kj_per_mol": 6.84}

**NC(=O)[C@@]12CCOC[C@]1(/N=C\c1ccnc3c(O)cccc13)CC2**

{"conformer": "1", "shape": "H25-N1-C2-O3 10°; N1-C2-C4-C5 -73°; C8-C9-N10-C11 -97°; N10-C11-C12-C13 76°; C16-C17-O18-H36 0°; hydrogen bond N1-H···N10 2.06 Å; hydrogen bond O18-H···N15 2.07 Å", "delta_e_kj_per_mol": 0.00}
{"conformer": "2", "shape": "H25-N1-C2-O3 -167°; N1-C2-C4-C5 104°; C8-C9-N10-C11 -10°; N10-C11-C12-C13 -89°; C16-C17-O18-H36 0°; hydrogen bond O18-H···N15 2.07 Å", "delta_e_kj_per_mol": 5.08}

**C=CC[C@@H](N)CCl**

{"conformer": "1", "shape": "C1-C2-C3-C4 -114°; C2-C3-C4-N5 66°; C3-C4-N5-H14 -176°; C3-C4-C6-Cl7 176°", "delta_e_kj_per_mol": 0.00}
{"conformer": "2", "shape": "C1-C2-C3-C4 -115°; C2-C3-C4-N5 67°; C3-C4-N5-H14 -164°; C3-C4-C6-Cl7 69°", "delta_e_kj_per_mol": 2.29}
{"conformer": "3", "shape": "C1-C2-C3-C4 120°; C2-C3-C4-N5 174°; C3-C4-N5-H14 -63°; C3-C4-C6-Cl7 176°", "delta_e_kj_per_mol": 2.63}
{"conformer": "4", "shape": "C1-C2-C3-C4 116°; C2-C3-C4-N5 175°; C3-C4-N5-H14 -53°; C3-C4-C6-Cl7 -63°", "delta_e_kj_per_mol": 3.20}
{"conformer": "5", "shape": "C1-C2-C3-C4 115°; C2-C3-C4-N5 172°; C3-C4-N5-H14 65°; C3-C4-C6-Cl7 -64°", "delta_e_kj_per_mol": 3.23}

**C=C(O)CN**

{"conformer": "1", "shape": "C1-C2-O3-H8 -165°; C1-C2-C4-N5 143°; C2-C4-N5-H11 162°; hydrogen bond O3-H···N5 2.06 Å", "delta_e_kj_per_mol": 0.00}
{"conformer": "2", "shape": "C1-C2-O3-H8 -1°; C1-C2-C4-N5 119°; C2-C4-N5-H11 58°", "delta_e_kj_per_mol": 8.40}
{"conformer": "3", "shape": "C1-C2-O3-H8 4°; C1-C2-C4-N5 8°; C2-C4-N5-H11 -173°", "delta_e_kj_per_mol": 11.49}
{"conformer": "4", "shape": "C1-C2-O3-H8 3°; C1-C2-C4-N5 -121°; C2-C4-N5-H11 -58°", "delta_e_kj_per_mol": 13.71}
{"conformer": "5", "shape": "C1-C2-O3-H8 -180°; C1-C2-C4-N5 -1°; C2-C4-N5-H11 60°", "delta_e_kj_per_mol": 16.05}

**N#C[C@@H](O)C(=O)OCBr**

{"conformer": "1", "shape": "C2-C3-O4-H11 110°; C2-C3-C5-O6 -118°; C3-C5-O7-C8 179°; C5-O7-C8-Br9 -85°; hydrogen bond O4-H···O6 2.09 Å", "delta_e_kj_per_mol": 0.00}
{"conformer": "2", "shape": "C2-C3-O4-H11 98°; C2-C3-C5-O6 -110°; C3-C5-O7-C8 -174°; C5-O7-C8-Br9 82°; hydrogen bond O4-H···O6 2.14 Å", "delta_e_kj_per_mol": 1.23}
{"conformer": "3", "shape": "C2-C3-O4-H11 98°; C2-C3-C5-O6 -109°; C3-C5-O7-C8 -177°; C5-O7-C8-Br9 -177°; hydrogen bond O4-H···O6 2.14 Å", "delta_e_kj_per_mol": 8.78}
{"conformer": "4", "shape": "C2-C3-O4-H11 68°; C2-C3-C5-O6 100°; C3-C5-O7-C8 -177°; C5-O7-C8-Br9 85°", "delta_e_kj_per_mol": 9.27}

**CC#C/C=C\N(C)CCC(=O)O**

{"conformer": "1", "shape": "C4-C5-N6-C7 160°; C5-N6-C8-C9 72°; N6-C8-C9-C10 -169°; C8-C9-C10-O11 4°; C9-C10-O12-H25 -179°", "delta_e_kj_per_mol": 0.00}
{"conformer": "2", "shape": "C4-C5-N6-C7 167°; C5-N6-C8-C9 71°; N6-C8-C9-C10 80°; C8-C9-C10-O11 12°; C9-C10-O12-H25 -178°", "delta_e_kj_per_mol": 3.88}
{"conformer": "3", "shape": "C4-C5-N6-C7 -6°; C5-N6-C8-C9 85°; N6-C8-C9-C10 -73°; C8-C9-C10-O11 -38°; C9-C10-O12-H25 179°", "delta_e_kj_per_mol": 7.74}
{"conformer": "4", "shape": "C4-C5-N6-C7 -7°; C5-N6-C8-C9 77°; N6-C8-C9-C10 78°; C8-C9-C10-O11 32°; C9-C10-O12-H25 -177°", "delta_e_kj_per_mol": 8.95}
{"conformer": "5", "shape": "C4-C5-N6-C7 -178°; C5-N6-C8-C9 -145°; N6-C8-C9-C10 61°; C8-C9-C10-O11 131°; C9-C10-O12-H25 15°", "delta_e_kj_per_mol": 9.70}